**Conformers (computed, gas phase, atoms numbered as in the SMILES, hydrogens last, from a machine-learned potential, ±0.004 eV)**

N[C@H]1CCCC(O)(O)[C@@H]1C(F)F:

conformer	shape	energy above the lowest (eV)
1	H13-N1-C2-C3 166°; C5-C6-O7-H22 86°; C5-C6-O8-H23 79°; C6-C9-C10-F11 -73°; N1 on C2 axial; O7 on C6 axial; O8 on C6 equatorial; C10 on C9 axial; hydrogen bond O7-H···N1 1.91 Å	0.000
2	H13-N1-C2-C3 174°; C5-C6-O7-H22 63°; C5-C6-O8-H23 173°; C6-C9-C10-F11 172°; N1 on C2 equatorial; O7 on C6 axial; O8 on C6 equatorial; C10 on C9 equatorial	0.034
3	H13-N1-C2-C3 164°; C5-C6-O7-H22 85°; C5-C6-O8-H23 169°; C6-C9-C10-F11 -155°; N1 on C2 axial; O7 on C6 axial; O8 on C6 equatorial; C10 on C9 axial; hydrogen bond O7-H···N1 1.90 Å	0.070
4	H13-N1-C2-C3 70°; C5-C6-O7-H22 -63°; C5-C6-O8-H23 -175°; C6-C9-C10-F11 -46°; N1 on C2 equatorial; O7 on C6 equatorial; O8 on C6 axial; C10 on C9 equatorial	0.095
5	H13-N1-C2-C3 148°; C5-C6-O7-H22 -175°; C5-C6-O8-H23 -61°; C6-C9-C10-F11 66°; N1 on C2 equatorial; O7 on C6 axial; O8 on C6 equatorial; C10 on C9 equatorial	0.143

N[C@H]1CCC[C@H](OC(F)(F)F)N1:

conformer	shape	energy above the lowest (eV)
1	H13-N1-C2-C3 171°; C5-C6-O7-C8 147°; C6-O7-C8-F9 -65°; N1 on C2 equatorial; O7 on C6 axial	0.000
2	H13-N1-C2-C3 -50°; C5-C6-O7-C8 147°; C6-O7-C8-F9 175°; N1 on C2 equatorial; O7 on C6 axial	0.001
3	H13-N1-C2-C3 171°; C5-C6-O7-C8 66°; C6-O7-C8-F9 -83°; N1 on C2 equatorial; O7 on C6 axial	0.067
4	H13-N1-C2-C3 44°; C5-C6-O7-C8 68°; C6-O7-C8-F9 -82°; N1 on C2 equatorial; O7 on C6 axial	0.196
5	H13-N1-C2-C3 56°; C5-C6-O7-C8 142°; C6-O7-C8-F9 55°; N1 on C2 axial; O7 on C6 equatorial	0.200

N[C@H]1CCC[C@@H](OC(F)(F)F)N1:

conformer	shape	energy above the lowest (eV)
1	H13-N1-C2-C3 171°; C5-C6-O7-C8 -67°; C6-O7-C8-F9 -158°; N1 on C2 axial; O7 on C6 axial	0.000
2	H13-N1-C2-C3 -54°; C5-C6-O7-C8 -110°; C6-O7-C8-F9 59°; N1 on C2 equatorial; O7 on C6 equatorial	0.057
3	H13-N1-C2-C3 57°; C5-C6-O7-C8 -137°; C6-O7-C8-F9 -176°; N1 on C2 equatorial; O7 on C6 equatorial	0.087
4	H13-N1-C2-C3 -174°; C5-C6-O7-C8 -137°; C6-O7-C8-F9 -57°; N1 on C2 equatorial; O7 on C6 equatorial	0.092
5	H13-N1-C2-C3 -69°; C5-C6-O7-C8 40°; C6-O7-C8-F9 47°; N1 on C2 equatorial; O7 on C6 equatorial	0.162

N[C@H]1CCC[C@@H](S(=O)(=O)c2nc[nH]n2)CC1:

conformer	shape	energy above the lowest (eV)
1	H17-N1-C2-C3 169°; C5-C6-S7-O8 -176°; C6-S7-C10-N11 -50°	0.000
2	H17-N1-C2-C3 168°; C5-C6-S7-O8 -37°; C6-S7-C10-N11 -69°	0.000
3	H17-N1-C2-C3 174°; C5-C6-S7-O8 55°; C6-S7-C10-N11 -51°	0.011
4	H17-N1-C2-C3 178°; C5-C6-S7-O8 -175°; C6-S7-C10-N11 -50°	0.018
5	H17-N1-C2-C3 168°; C5-C6-S7-O8 79°; C6-S7-C10-N11 -154°	0.037

N[C@H]1CCC[C@@H](S(N)(=O)=O)C1:

conformer	shape	energy above the lowest (eV)
1	H12-N1-C2-C3 178°; C5-C6-S7-N8 63°; C6-S7-N8-H22 116°; N1 on C2 equatorial; S7 on C6 equatorial	0.000
2	H12-N1-C2-C3 -180°; C5-C6-S7-N8 -60°; C6-S7-N8-H22 117°; N1 on C2 equatorial; S7 on C6 equatorial	0.011
3	H12-N1-C2-C3 -64°; C5-C6-S7-N8 63°; C6-S7-N8-H22 -116°; N1 on C2 equatorial; S7 on C6 equatorial	0.012
4	H12-N1-C2-C3 61°; C5-C6-S7-N8 -61°; C6-S7-N8-H22 116°; N1 on C2 equatorial; S7 on C6 equatorial	0.014
5	H12-N1-C2-C3 177°; C5-C6-S7-N8 -176°; C6-S7-N8-H22 119°; N1 on C2 equatorial; S7 on C6 equatorial	0.016

N[C@H]1CCC[C@]1(Cc1ccccc1S(N)(=O)=O)/N=N/c1nnno1:

conformer	shape	energy above the lowest (eV)
1	H25-N1-C2-C3 -67°; C5-C6-C7-C8 -49°; C6-C7-C8-C9 -71°; C12-C13-S14-N15 -114°; C13-S14-N15-H40 -151°	0.000
2	H25-N1-C2-C3 60°; C5-C6-C7-C8 -40°; C6-C7-C8-C9 -72°; C12-C13-S14-N15 -121°; C13-S14-N15-H40 -122°	0.014
3	H25-N1-C2-C3 -55°; C5-C6-C7-C8 -66°; C6-C7-C8-C9 -78°; C12-C13-S14-N15 -30°; C13-S14-N15-H40 128°	0.082
4	H25-N1-C2-C3 70°; C5-C6-C7-C8 -179°; C6-C7-C8-C9 -74°; C12-C13-S14-N15 -8°; C13-S14-N15-H40 118°	0.090
5	H25-N1-C2-C3 -66°; C5-C6-C7-C8 -40°; C6-C7-C8-C9 -67°; C12-C13-S14-N15 0°; C13-S14-N15-H40 117°	0.128